## Computed conformers (isolated molecules, atoms numbered as in the SMILES, hydrogens last, ±0.1 kcal/mol)

### CC(=O)O[C@@H]1CCC[C@@H](OC(C)=O)N1

conformer  shape                                                                                                                relative energy (kcal/mol)
1          C1-C2-O4-C5 -178°; C2-O4-C5-C6 -82°; C8-C9-O10-C11 -83°; C9-O10-C11-C12 -179°; O4 on C5 axial; O10 on C9 equatorial  0.00
2          C1-C2-O4-C5 -178°; C2-O4-C5-C6 -172°; C8-C9-O10-C11 -81°; C9-O10-C11-C12 -178°                                       1.14
3          C1-C2-O4-C5 -180°; C2-O4-C5-C6 -172°; C8-C9-O10-C11 -83°; C9-O10-C11-C12 179°                                        1.37
4          C1-C2-O4-C5 -179°; C2-O4-C5-C6 -168°; C8-C9-O10-C11 -83°; C9-O10-C11-C12 -178°                                       2.03
5          C1-C2-O4-C5 -178°; C2-O4-C5-C6 -83°; C8-C9-O10-C11 57°; C9-O10-C11-C12 177°; O4 on C5 axial; O10 on C9 equatorial    3.90

### CC(=O)O[C@@H]1CCC[C@H](OC(C)=O)N1

conformer  shape                                                                                                                                                    relative energy (kcal/mol)
1          C1-C2-O4-C5 -178°; C2-O4-C5-C6 -173°; C8-C9-O10-C11 78°; C9-O10-C11-C12 -180°; hydrogen bond N14-H···O3 2.29 Å                                           0.00
2          C1-C2-O4-C5 178°; C2-O4-C5-C6 -169°; C8-C9-O10-C11 82°; C9-O10-C11-C12 178°; O4 on C5 equatorial; O10 on C9 equatorial; hydrogen bond N14-H···O3 2.27 Å  0.73
3          C1-C2-O4-C5 -180°; C2-O4-C5-C6 -84°; C8-C9-O10-C11 84°; C9-O10-C11-C12 179°; O4 on C5 equatorial; O10 on C9 equatorial                                   2.56
4          C1-C2-O4-C5 179°; C2-O4-C5-C6 70°; C8-C9-O10-C11 83°; C9-O10-C11-C12 179°; O4 on C5 equatorial; O10 on C9 equatorial; hydrogen bond N14-H···O3 2.19 Å    2.98

### c1cncc(NC[C@@H]2C[C@@H]3CSC[C@@H]3[C@H]3CCS[C@@H]3C2)c1

conformer  shape                                                  relative energy (kcal/mol)
1          C4-C5-N6-C7 -167°; C5-N6-C7-C8 -88°; N6-C7-C8-C9 -67°  0.00
2          C4-C5-N6-C7 24°; C5-N6-C7-C8 61°; N6-C7-C8-C9 -177°    0.08
3          C4-C5-N6-C7 13°; C5-N6-C7-C8 -85°; N6-C7-C8-C9 -65°    0.33
4          C4-C5-N6-C7 -14°; C5-N6-C7-C8 88°; N6-C7-C8-C9 -173°   0.71
5          C4-C5-N6-C7 -166°; C5-N6-C7-C8 -87°; N6-C7-C8-C9 -66°  0.93

### c1cncc(NC[C@@H]2C[C@@H]3CSC[C@@H]3[C@H]3CCS[C@H]3C2)c1

conformer  shape                                                   relative energy (kcal/mol)
1          C4-C5-N6-C7 -21°; C5-N6-C7-C8 -156°; N6-C7-C8-C9 -166°  0.00
2          C4-C5-N6-C7 -156°; C5-N6-C7-C8 62°; N6-C7-C8-C9 -175°   0.35
3          C4-C5-N6-C7 -22°; C5-N6-C7-C8 -62°; N6-C7-C8-C9 -63°    0.53
4          C4-C5-N6-C7 -166°; C5-N6-C7-C8 -86°; N6-C7-C8-C9 -66°   0.75
5          C4-C5-N6-C7 163°; C5-N6-C7-C8 179°; N6-C7-C8-C9 -64°    0.78

### O=C(O)COC(=O)COC(F)(F)F

conformer  shape                                                                                  relative energy (kcal/mol)
1          O1-C2-O3-H14 0°; O1-C2-C4-O5 4°; C2-C4-O5-C6 73°; C4-O5-C6-O7 8°; O5-C6-C8-O9 -171°    0.00
2          O1-C2-O3-H14 -1°; O1-C2-C4-O5 3°; C2-C4-O5-C6 74°; C4-O5-C6-O7 6°; O5-C6-C8-O9 -175°   0.32
3          O1-C2-O3-H14 0°; O1-C2-C4-O5 -3°; C2-C4-O5-C6 -73°; C4-O5-C6-O7 -8°; O5-C6-C8-O9 174°  0.33
4          O1-C2-O3-H14 -1°; O1-C2-C4-O5 1°; C2-C4-O5-C6 74°; C4-O5-C6-O7 6°; O5-C6-C8-O9 -2°     0.79
5          O1-C2-O3-H14 0°; O1-C2-C4-O5 1°; C2-C4-O5-C6 74°; C4-O5-C6-O7 5°; O5-C6-C8-O9 -24°     0.81

### CCOc1ccc(CCc2c(Cl)csc2Cl)cc1N

conformer  shape                                                                                      relative energy (kcal/mol)
1          C1-C2-O3-C4 -178°; C2-O3-C4-C5 -1°; C6-C7-C8-C9 90°; C7-C8-C9-C10 62°; C8-C9-C10-C11 78°   0.00
2          C1-C2-O3-C4 -178°; C2-O3-C4-C5 -3°; C6-C7-C8-C9 91°; C7-C8-C9-C10 59°; C8-C9-C10-C11 -97°  0.51
3          C1-C2-O3-C4 179°; C2-O3-C4-C5 2°; C6-C7-C8-C9 -90°; C7-C8-C9-C10 60°; C8-C9-C10-C11 -97°   0.72
4          C1-C2-O3-C4 77°; C2-O3-C4-C5 6°; C6-C7-C8-C9 -89°; C7-C8-C9-C10 61°; C8-C9-C10-C11 77°     1.27
5          C1-C2-O3-C4 74°; C2-O3-C4-C5 11°; C6-C7-C8-C9 -90°; C7-C8-C9-C10 62°; C8-C9-C10-C11 -97°   1.68